Geometry of O=CC/C(O)=C\CF, C5H7FO2 (computed, isolated molecules, Å, at the energy minimum)

Rotational constants (GHz): 3.452, 1.251, 1.019

15
C5H7FO2
O 1.109 -1.087 -2.430
C -0.021 -0.997 -2.006
C -0.375 -0.806 -0.554
C 0.715 -0.206 0.289
O 1.955 -0.730 0.130
C 0.507 0.759 1.192
C -0.834 1.341 1.466
F -1.241 2.195 0.429
H -0.875 -1.090 -2.695
H -1.285 -0.213 -0.500
H -0.622 -1.809 -0.183
H 2.036 -1.020 -0.791
H 1.365 1.143 1.724
H -1.612 0.584 1.556
H -0.821 1.936 2.376